# Computed bonds broken and formed (gas phase, 298.15 K, bond dissociation enthalpies in kJ/mol, machine-learned potential, ±2 kJ/mol)

CC(=O)Nc1ncc(CN)cn1 + ClCl -> Cl + CC(=O)Nc1ncc(CN)c(Cl)n1: ΔH -131.8 kJ/mol
  broken: H-C in CC(=O)Nc1ncc(CN)cn1 445.8, Cl-Cl in ClCl 242.0
  formed: H-Cl in Cl 431.1, C-Cl in CC(=O)Nc1ncc(CN)c(Cl)n1 388.5